Conformers of Nc1ccc(CC(=O)/C=C(\O)c2ccco2)cc1 (calculated, isolated molecules, atoms numbered as in the SMILES, hydrogens last, from a machine-learned potential, ±0.1 kcal/mol)

conformer: shape | energy above the lowest (kcal/mol)
1: H19-N1-C2-C3 -156°; C4-C5-C6-C7 -66°; C5-C6-C7-O8 120°; C6-C7-C9-C10 -179°; C9-C10-O11-H26 0°; hydrogen bond O11-H···O8 1.65 Å | 0.00
2: H19-N1-C2-C3 -157°; C4-C5-C6-C7 106°; C5-C6-C7-O8 97°; C6-C7-C9-C10 177°; C9-C10-O11-H26 0°; hydrogen bond O11-H···O8 1.64 Å | 0.01
3: H19-N1-C2-C3 -156°; C4-C5-C6-C7 108°; C5-C6-C7-O8 132°; C6-C7-C9-C10 -178°; C9-C10-O11-H26 0°; hydrogen bond O11-H···O8 1.64 Å | 0.04
4: H19-N1-C2-C3 -27°; C4-C5-C6-C7 100°; C5-C6-C7-O8 9°; C6-C7-C9-C10 -180°; C9-C10-O11-H26 0°; hydrogen bond O11-H···O8 1.64 Å | 1.18
5: H19-N1-C2-C3 -26°; C4-C5-C6-C7 -70°; C5-C6-C7-O8 14°; C6-C7-C9-C10 -179°; C9-C10-O11-H26 0°; hydrogen bond O11-H···O8 1.65 Å | 1.32